# Geometry and vibrations (computed, isolated molecules, Å, at the energy minimum)

## C/[N+]([O-])=C\Oc1ccccc1, C8H9NO2

Frequencies (harmonic, cm-1): 31, 48, 90, 121, 212, 293, 317, 377, 419, 488, 502, 515, 586, 614, 642, 702, 767, 769, 838, 843, 879, 914, 983, 1003, 1018, 1044, 1098, 1102, 1152, 1169, 1178, 1192, 1262, 1295, 1327, 1352, 1375, 1432, 1487, 1493, 1494, 1528, 1642, 1646, 1663, 3083, 3175, 3188, 3194, 3195, 3203, 3210, 3217, 3231
Zero-point energy: 99.5 kcal/mol
Entropy at 298.15 K (vibrations below 60 cm^-1 counted as 60): 414.9 J/(mol K)
Rotational constants (GHz): 3.220, 0.554, 0.509

20
C/[N+]([O-])=C\Oc1ccccc1 C8H9NO2
C -2.6785 -1.3374 1.3185
N -2.4990 0.1167 1.2615
O -3.2084 0.7996 2.0790
C -1.6840 0.6688 0.4120
O -1.0428 -0.0852 -0.5159
C 0.3226 0.1188 -0.6248
C 1.0846 0.6339 0.4143
C 2.4582 0.7772 0.2317
C 3.0554 0.4051 -0.9648
C 2.2726 -0.1141 -1.9931
C 0.9024 -0.2579 -1.8295
H -1.9557 -1.8390 0.6858
H -3.6925 -1.5512 0.9957
H -2.5639 -1.6168 2.3601
H -1.5784 1.7424 0.4195
H 0.6221 0.9065 1.3522
H 3.0583 1.1763 1.0368
H 4.1216 0.5158 -1.0961
H 2.7295 -0.4048 -2.9281
H 0.2759 -0.6548 -2.6148

## Cc1ccc(CC(O)(O)c2ccco2)cc1, C13H14O3

Frequencies (harmonic, cm-1): 18, 34, 45, 51, 68, 108, 170, 186, 259, 287, 316, 330, 350, 372, 402, 416, 431, 479, 490, 523, 580, 611, 651, 693, 714, 739, 753, 784, 830, 838, 857, 862, 886, 899, 906, 921, 966, 987, 988, 1008, 1024, 1042, 1065, 1075, 1102, 1116, 1133, 1187, 1204, 1231, 1234, 1246, 1250, 1269, 1321, 1330, 1349, 1358, 1415, 1418, 1433, 1445, 1483, 1497, 1502, 1551, 1556, 1622, 1645, 1666, 3039, 3068, 3105, 3125, 3128, 3164, 3170, 3181, 3196, 3262, 3282, 3293, 3778, 3815
Zero-point energy: 153.2 kcal/mol
Entropy at 298.15 K (vibrations below 60 cm^-1 counted as 60): 512.4 J/(mol K)
Rotational constants (GHz): 1.859, 0.238, 0.229

30
Cc1ccc(CC(O)(O)c2ccco2)cc1 C13H14O3
C 1.6386 4.6370 -1.2753
C 1.0791 3.3491 -0.7405
C 1.8410 2.5218 0.0802
C 1.3074 1.3476 0.6045
C -0.0015 0.9634 0.3152
C -0.5562 -0.3270 0.8490
C -0.3802 -1.4866 -0.1390
O -1.1728 -1.1689 -1.2613
O 0.9597 -1.6674 -0.5079
C -0.8005 -2.7887 0.4666
C -0.1654 -3.9713 0.6562
C -1.1207 -4.8359 1.2839
C -2.2524 -4.1054 1.4238
O -2.0778 -2.8500 0.9310
C -0.7632 1.7883 -0.5137
C -0.2308 2.9624 -1.0283
H 1.1842 4.8952 -2.2300
H 1.4467 5.4592 -0.5847
H 2.7158 4.5688 -1.4162
H 2.8600 2.7989 0.3187
H 1.9134 0.7259 1.2520
H -0.0452 -0.6053 1.7701
H -1.6201 -0.2358 1.0628
H -1.0732 -1.8916 -1.8877
H 1.2837 -0.8083 -0.8007
H 0.8512 -4.1866 0.3837
H -0.9826 -5.8584 1.5862
H -3.2232 -4.3174 1.8312
H -1.7746 1.4982 -0.7622
H -0.8403 3.5888 -1.6674

## CS(=O)(=O)c1cccc(C(=O)OCF)c1, C9H9FO4S

Frequencies (harmonic, cm-1): 27, 36, 59, 86, 106, 112, 176, 197, 222, 258, 288, 315, 340, 352, 406, 429, 456, 495, 534, 557, 582, 670, 694, 740, 764, 788, 838, 859, 949, 972, 975, 978, 1014, 1018, 1041, 1082, 1105, 1118, 1151, 1183, 1190, 1196, 1291, 1318, 1325, 1340, 1353, 1383, 1453, 1460, 1462, 1463, 1512, 1522, 1628, 1646, 1806, 3059, 3109, 3166, 3175, 3186, 3199, 3210, 3218, 3226
Zero-point energy: 109.9 kcal/mol
Entropy at 298.15 K (vibrations below 60 cm^-1 counted as 60): 501.9 J/(mol K)
Rotational constants (GHz): 0.976, 0.289, 0.239

24
CS(=O)(=O)c1cccc(C(=O)OCF)c1 C9H9FO4S
C -1.2321 1.3550 -2.9686
S -0.8309 2.2731 -1.5133
O -2.0135 2.3583 -0.7098
O -0.1297 3.4543 -1.9202
C 0.3190 1.2221 -0.6772
C 1.6816 1.3809 -0.9067
C 2.5812 0.5432 -0.2554
C 2.1149 -0.4371 0.6100
C 0.7462 -0.5796 0.8388
C 0.3069 -1.6425 1.7780
O 1.0424 -2.4209 2.3199
O -1.0406 -1.6271 1.9606
C -1.5507 -2.6481 2.7733
F -1.7335 -3.7691 2.0175
C -0.1639 0.2551 0.1956
H -1.6864 0.4114 -2.6801
H -0.3277 1.1995 -3.5500
H -1.9410 1.9681 -3.5209
H 2.0204 2.1624 -1.5718
H 3.6423 0.6599 -0.4195
H 2.7964 -1.0996 1.1236
H -2.5176 -2.3028 3.1221
H -0.8592 -2.8853 3.5756
H -1.2244 0.1689 0.3785

## O[C@H]1CCCCNC[C@]1(OC(F)(F)F)C(F)F, C9H14F5NO2

Frequencies (harmonic, cm-1): 46, 63, 77, 82, 135, 149, 180, 202, 219, 239, 275, 288, 298, 319, 334, 350, 382, 406, 456, 474, 501, 526, 570, 581, 627, 655, 680, 694, 700, 763, 776, 805, 854, 856, 895, 936, 944, 986, 1003, 1038, 1083, 1098, 1115, 1132, 1150, 1153, 1158, 1180, 1191, 1214, 1228, 1249, 1267, 1299, 1308, 1321, 1336, 1340, 1373, 1389, 1394, 1398, 1402, 1414, 1436, 1439, 1481, 1486, 1494, 1496, 1504, 1517, 1526, 2979, 3035, 3040, 3052, 3067, 3073, 3083, 3085, 3095, 3102, 3119, 3134, 3566, 3632
Zero-point energy: 154.4 kcal/mol
Entropy at 298.15 K (vibrations below 60 cm^-1 counted as 60): 518.5 J/(mol K)
Rotational constants (GHz): 0.655, 0.393, 0.324

31
O[C@H]1CCCCNC[C@]1(OC(F)(F)F)C(F)F C9H14F5NO2
O -2.1287 -0.2153 -0.4269
C -0.9718 0.0124 -1.1921
C -0.6048 1.5096 -1.2350
C -0.8015 2.3517 0.0345
C 0.3023 2.3107 1.0949
C 0.1581 1.2111 2.1415
N -0.1857 -0.0778 1.5428
C 0.7987 -0.5585 0.5787
C 0.1671 -0.9498 -0.7567
O -0.4788 -2.2515 -0.7873
C -0.1445 -3.2286 0.0490
F 1.1704 -3.5223 0.0329
F -0.8045 -4.3156 -0.2990
F -0.4462 -2.9608 1.3305
C 1.2710 -1.0837 -1.8180
F 2.0478 0.0325 -1.8650
F 0.7338 -1.2431 -3.0471
H -1.8332 -0.1141 0.4914
H -1.2279 -0.2908 -2.2057
H -1.2701 1.9339 -1.9878
H 0.4080 1.6444 -1.6170
H -1.7657 2.1092 0.4850
H -0.8830 3.3849 -0.3059
H 1.2757 2.2496 0.6022
H 0.3131 3.2571 1.6383
H -0.6559 1.4685 2.8201
H 1.0783 1.1608 2.7375
H -0.3378 -0.7709 2.2604
H 1.4109 -1.3683 0.9762
H 1.4866 0.2496 0.3437
H 1.9184 -1.9349 -1.6162

## O[C@H]1CCCCNC[C@@]1(OC(F)(F)F)C(F)F, C9H14F5NO2

Frequencies (harmonic, cm-1): 41, 58, 86, 114, 120, 138, 168, 174, 216, 225, 244, 272, 275, 304, 328, 345, 384, 393, 406, 454, 470, 495, 525, 561, 602, 632, 640, 660, 703, 737, 759, 792, 841, 846, 899, 944, 958, 982, 1030, 1056, 1070, 1080, 1114, 1124, 1138, 1145, 1187, 1192, 1206, 1211, 1225, 1251, 1262, 1287, 1294, 1299, 1316, 1321, 1372, 1376, 1384, 1390, 1402, 1409, 1418, 1430, 1440, 1484, 1486, 1497, 1506, 1514, 1520, 2962, 3031, 3033, 3062, 3064, 3077, 3078, 3081, 3082, 3121, 3126, 3158, 3574, 3826
Zero-point energy: 153.7 kcal/mol
Entropy at 298.15 K (vibrations below 60 cm^-1 counted as 60): 524.9 J/(mol K)
Rotational constants (GHz): 0.702, 0.353, 0.319

31
O[C@H]1CCCCNC[C@@]1(OC(F)(F)F)C(F)F C9H14F5NO2
O -0.1242 -0.8710 -2.5591
C -0.2029 -0.7468 -1.1404
C 0.7756 -1.7561 -0.5415
C 0.3797 -2.4131 0.7891
C 0.7427 -1.6538 2.0679
C -0.3105 -0.6598 2.5459
N -0.8524 0.1262 1.4473
C 0.1188 0.9383 0.7365
C -0.0298 0.7399 -0.7659
O -1.3036 1.2687 -1.2523
C -1.5872 2.5700 -1.4029
F -2.8883 2.6608 -1.6420
F -0.9508 3.1244 -2.4392
F -1.3161 3.3122 -0.3289
C 1.1267 1.3874 -1.5309
F 2.2714 0.7095 -1.2706
F 1.3270 2.6560 -1.0864
H -0.8962 -0.4338 -2.9272
H -1.2056 -1.0037 -0.7995
H 0.8263 -2.5416 -1.2956
H 1.7801 -1.3434 -0.4670
H -0.6892 -2.6407 0.7840
H 0.8995 -3.3718 0.8210
H 0.9017 -2.3639 2.8812
H 1.7047 -1.1556 1.9248
H 0.1213 -0.0416 3.3452
H -1.1463 -1.2109 2.9792
H -1.6295 0.6878 1.7585
H 1.1292 0.6195 0.9912
H 0.0574 1.9964 0.9822
H 0.9704 1.4105 -2.6043